Computed bond dissociation enthalpy by substituent (isolated molecules, 298.15 K, from a machine-learned potential, ±2 kJ/mol)

| substituent | molecule | product | bond dissociation enthalpy (kJ/mol) |
| --- | --- | --- | --- |
| H | methylsulfonylbenzene, CS(=O)(=O)c1ccccc1 | CS(=O)(=O)c1[c]cccc1 + [H] | 478.8 |
| formyl | CS(=O)(=O)c1cccc(C=O)c1 | CS(=O)(=O)c1[c]ccc(C=O)c1 + [H] | 479.3 |
| ethyl | CCc1cccc(S(C)(=O)=O)c1 | CCc1cc[c]c(S(C)(=O)=O)c1 + [H] | 479.9 |
| fluoro | CS(=O)(=O)c1cccc(F)c1 | CS(=O)(=O)c1[c]ccc(F)c1 + [H] | 483.0 |
| dimethylamino | CN(C)c1cccc(S(C)(=O)=O)c1 | CN(C)c1cc[c]c(S(C)(=O)=O)c1 + [H] | 483.2 |

| substituent | molecule | product | bond dissociation enthalpy (kJ/mol) |
| --- | --- | --- | --- |
| cyclopropyl | CCc1cccc(C2CC2)c1 | CCc1[c]c(C2CC2)ccc1 + [H] | 468.1 |
| methyl | CCc1cccc(C)c1 | CCc1[c]c(C)ccc1 + [H] | 469.9 |
| amino | CCc1cccc(N)c1 | CCc1[c]c(N)ccc1 + [H] | 473.1 |
| acetoxy | CCc1cccc(OC(C)=O)c1 | CCc1[c]c(OC(C)=O)ccc1 + [H] | 474.5 |
| chloro | CCc1cccc(Cl)c1 | CCc1[c]c(Cl)ccc1 + [H] | 478.1 |

| substituent | molecule | product | bond dissociation enthalpy (kJ/mol) |
| --- | --- | --- | --- |
| methylthio | CSC(N)C(=O)NCC(C)(C)C | CSC(N)C([NH])=O + [CH2]C(C)(C)C | 412.7 |
| phenyl | CC(C)(C)CNC(=O)C(N)c1ccccc1 | [CH2]C(C)(C)C + [NH]C(=O)C(N)c1ccccc1 | 419.5 |
| acetoxy | CC(=O)OC(N)C(=O)NCC(C)(C)C | CC(=O)OC(N)C([NH])=O + [CH2]C(C)(C)C | 421.3 |
| mercapto | CC(C)(C)CNC(=O)C(N)S | [CH2]C(C)(C)C + [NH]C(=O)C(N)S | 421.5 |
| hydroxy | CC(C)(C)CNC(=O)C(N)O | [CH2]C(C)(C)C + [NH]C(=O)C(N)O | 426.4 |